Reaction enthalpies from bond strengths, computed (gas phase, 298.15 K, bond dissociation enthalpies in kcal/mol, ±0.5 kcal/mol)

CSc1ccc(Br)o1 + water (O) -> CSc1ccc(O)o1 + hydrogen bromide (Br)
Broken: C-Br in CSc1ccc(Br)o1 84.0, O-H in water (O) 118.6
Formed: C-O in CSc1ccc(O)o1 116.8, Br-H in hydrogen bromide (Br) 87.2
ΔH = 202.6 - 204.0 = -1.4 kcal/mol

CSc1ccc(C#N)o1 + hydrogen bromide (Br) -> bromomethane (CBr) + N#Cc1ccc(S)o1
Broken: C-S in CSc1ccc(C#N)o1 61.6, Br-H in hydrogen bromide (Br) 87.2
Formed: C-Br in bromomethane (CBr) 70.2, S-H in N#Cc1ccc(S)o1 74.5
ΔH = 148.8 - 144.7 = 4.1 kcal/mol

CSc1ccc(Cc2ccccc2)o1 + chlorine (ClCl) -> hydrogen chloride (Cl) + CSc1cc(Cl)c(Cc2ccccc2)o1
Broken: H-C in CSc1ccc(Cc2ccccc2)o1 119.8, Cl-Cl in chlorine (ClCl) 57.8
Formed: H-Cl in hydrogen chloride (Cl) 103.0, C-Cl in CSc1cc(Cl)c(Cc2ccccc2)o1 101.1
ΔH = 177.6 - 204.1 = -26.5 kcal/mol